Reaction enthalpies from bond strengths (computed, gas phase, 298.15 K, bond dissociation enthalpies in kJ/mol, from a machine-learned potential, ±2 kJ/mol)

COCC(CCO)Cc1ccccc1 + CCl (chloromethane) → COCC(C)Cc1ccccc1 + OCCCl; broken C-C in COCC(CCO)Cc1ccccc1 376, C-Cl in CCl (chloromethane) 350; formed C-C in COCC(C)Cc1ccccc1 377, C-Cl in OCCCl 360; ΔH 726 - 737 = -11 kJ/mol

CN(C)CNC(=O)C(N)C1CC1 + Cl (hydrogen chloride) → NC(Cl)C1CC1 + CN(C)CNC=O; broken C-C in CN(C)CNC(=O)C(N)C1CC1 335, Cl-H in Cl (hydrogen chloride) 431; formed C-Cl in NC(Cl)C1CC1 343, C-H in CN(C)CNC=O 389; ΔH 766 - 732 = 34 kJ/mol

O=[N+]([O-])c1cccc(C2CC2)n1 + S (hydrogen sulfide) → O=[N+]([O-])c1cc(S)cc(C2CC2)n1 + [H][H] (hydrogen); broken C-H in O=[N+]([O-])c1cccc(C2CC2)n1 473, S-H in S (hydrogen sulfide) 380; formed C-S in O=[N+]([O-])c1cc(S)cc(C2CC2)n1 362, H-H in [H][H] (hydrogen) 435; ΔH 853 - 797 = 56 kJ/mol

FC(F)(F)c1cc(Br)ccn1 + CCl (chloromethane) → C (methane) + FC(F)(F)c1nccc(Br)c1Cl; broken H-C in FC(F)(F)c1cc(Br)ccn1 484, C-Cl in CCl (chloromethane) 350; formed H-C in C (methane) 438, C-Cl in FC(F)(F)c1nccc(Br)c1Cl 390; ΔH 834 - 828 = 6 kJ/mol